Geometry and vibrations, computed (isolated molecules, Å, at the energy minimum)

**C=C[C@@H](CC#N)OC/C=C/C(C)=O, C10H13NO2**

Frequencies (harmonic, cm-1): 29, 39, 55, 72, 88, 118, 123, 148, 170, 198, 229, 275, 304, 349, 368, 387, 416, 479, 556, 560, 602, 665, 691, 790, 837, 918, 939, 942, 950, 963, 991, 1012, 1019, 1032, 1046, 1080, 1102, 1154, 1168, 1200, 1250, 1299, 1301, 1310, 1320, 1332, 1359, 1389, 1399, 1414, 1466, 1468, 1470, 1481, 1491, 1692, 1694, 1759, 2299, 3017, 3025, 3041, 3071, 3077, 3109, 3124, 3144, 3156, 3157, 3167, 3197, 3241
Zero-point energy: 132.6 kcal/mol
Entropy at 298.15 K (vibrations below 60 cm^-1 counted as 60): 509.8 J/(mol K)
Rotational constants (GHz): 1.041, 0.488, 0.378

26
C=C[C@@H](CC#N)OC/C=C/C(C)=O C10H13NO2
H -1.63 -1.01 -1.50
H -0.27 -4.42 -1.31
C -1.48 2.10 1.77
H -0.12 3.73 1.94
O -2.65 2.00 2.07
H 2.66 -0.75 -1.75
C -1.68 0.70 -0.24
C 0.53 -2.47 -1.43
C -0.11 -3.47 -0.82
H -0.49 -3.35 0.19
O 0.22 -0.09 -1.56
C -0.90 1.41 0.59
N 2.76 1.33 0.63
H 0.16 1.51 0.41
H -1.01 3.36 3.44
H 0.34 2.33 2.87
C 2.28 -0.85 -0.73
H -2.74 0.65 -0.03
H 0.89 -2.59 -2.45
H 2.80 -1.68 -0.25
C -0.51 2.94 2.57
C 0.78 -1.14 -0.79
H -1.53 0.52 -2.35
C -1.19 -0.01 -1.46
H 0.36 -1.13 0.22
C 2.56 0.38 0.01

**C=C[C@@H](CC#N)OC/C=C\C(C)=O, C10H13NO2**

Frequencies (harmonic, cm-1): 19, 32, 52, 61, 80, 103, 122, 128, 178, 195, 262, 307, 326, 334, 353, 367, 436, 474, 513, 582, 586, 693, 708, 710, 853, 875, 938, 952, 961, 979, 983, 1017, 1046, 1046, 1055, 1070, 1107, 1151, 1167, 1218, 1233, 1254, 1258, 1300, 1316, 1348, 1375, 1391, 1399, 1453, 1467, 1468, 1475, 1484, 1484, 1671, 1695, 1746, 2302, 3003, 3014, 3042, 3057, 3070, 3112, 3123, 3144, 3155, 3167, 3169, 3188, 3240
Zero-point energy: 132.4 kcal/mol
Entropy at 298.15 K (vibrations below 60 cm^-1 counted as 60): 514.5 J/(mol K)
Rotational constants (GHz): 1.247, 0.358, 0.298

26
C=C[C@@H](CC#N)OC/C=C\C(C)=O C10H13NO2
H -1.50 1.12 -1.38
H -0.53 -0.78 -0.55
C 0.21 -0.17 -0.02
H 2.72 -2.49 0.68
H 0.46 3.44 -1.61
H 1.87 -3.98 2.69
N 0.39 1.74 -4.26
C 1.73 -2.07 0.68
O 0.45 1.04 -0.72
H -0.55 3.10 0.79
C -0.35 2.83 -2.00
C -0.73 1.78 -0.96
C 1.51 -0.89 0.08
C -1.24 2.42 0.29
C 0.08 2.22 -3.26
C 0.66 -2.84 1.35
H 2.34 -0.38 -0.39
H -1.20 3.48 -2.19
H 0.22 -4.60 2.47
C 1.07 -4.15 1.97
H -3.14 1.51 0.30
H 1.46 -4.82 1.21
H -0.21 0.03 0.98
O -0.49 -2.44 1.38
C -2.45 2.19 0.79
H -2.79 2.68 1.69

**C=C[C@@H](CC#N)OC/C=C/C(F)(F)F, C9H10F3NO**

Frequencies (harmonic, cm-1): 28, 34, 52, 71, 86, 116, 122, 174, 191, 220, 272, 302, 346, 366, 400, 406, 420, 480, 541, 564, 568, 620, 689, 726, 807, 840, 893, 939, 952, 962, 964, 1006, 1020, 1028, 1078, 1102, 1155, 1166, 1174, 1184, 1251, 1298, 1301, 1311, 1321, 1326, 1341, 1362, 1390, 1421, 1467, 1468, 1493, 1694, 1742, 2301, 3020, 3026, 3072, 3082, 3125, 3144, 3158, 3175, 3205, 3241
Zero-point energy: 112.6 kcal/mol
Entropy at 298.15 K (vibrations below 60 cm^-1 counted as 60): 508.0 J/(mol K)
Rotational constants (GHz): 0.957, 0.386, 0.322

24
C=C[C@@H](CC#N)OC/C=C/C(F)(F)F C9H10F3NO
C -2.45 0.38 2.42
H -1.11 -2.31 -0.83
H 1.70 2.10 -1.61
C 0.90 0.24 -0.88
F -3.71 0.75 2.19
C -0.38 2.28 -1.44
C 2.15 -0.52 -1.17
H 4.00 -1.29 -0.51
H -1.73 0.81 0.41
C -1.75 0.02 1.15
H 3.00 -0.39 0.75
O -0.26 -0.53 -1.19
H 0.77 1.19 -2.80
H -1.28 -1.93 1.73
C -0.50 -1.59 -0.29
C -1.21 -1.17 0.96
C 3.10 -0.75 -0.26
H 0.44 -2.09 -0.03
F -2.48 -0.63 3.30
C 0.81 1.49 -1.75
F -1.84 1.41 3.03
H 2.26 -0.89 -2.19
N -1.31 2.89 -1.16
H 0.88 0.53 0.18

**C=C[C@@H](CC#N)OC/C=C\C(F)(F)F, C9H10F3NO**

Frequencies (harmonic, cm-1): 17, 33, 39, 67, 80, 94, 128, 157, 229, 250, 279, 322, 335, 367, 383, 418, 468, 482, 524, 561, 574, 624, 692, 723, 746, 835, 845, 940, 949, 966, 972, 1017, 1019, 1042, 1065, 1101, 1130, 1167, 1170, 1195, 1245, 1252, 1296, 1299, 1312, 1322, 1365, 1388, 1397, 1449, 1468, 1470, 1499, 1694, 1716, 2301, 3021, 3057, 3071, 3110, 3125, 3147, 3159, 3170, 3215, 3243
Zero-point energy: 112.6 kcal/mol
Entropy at 298.15 K (vibrations below 60 cm^-1 counted as 60): 507.9 J/(mol K)
Rotational constants (GHz): 1.039, 0.394, 0.335

24
C=C[C@@H](CC#N)OC/C=C\C(F)(F)F C9H10F3NO
H -2.04 -1.33 0.54
H 1.48 2.48 0.98
H 2.04 -0.06 2.64
C 0.64 0.44 1.08
C -1.66 -0.84 -0.35
H 2.88 2.12 -0.99
H 2.29 0.37 -1.10
O -0.72 0.85 1.07
C -1.50 -1.57 -1.45
F 0.34 -0.68 -2.63
H -0.76 1.02 -1.00
C 0.19 -0.93 3.06
C 0.98 0.18 2.54
N -0.44 -1.82 3.44
H -1.75 -2.62 -1.48
H -2.30 1.18 -0.13
F -1.05 -1.92 -3.71
C -0.96 -1.01 -2.73
H 0.76 -0.48 0.50
F -1.60 0.09 -3.14
H 0.78 1.07 3.12
C 1.51 1.51 0.49
C 2.27 1.32 -0.59
C -1.36 0.62 -0.18